## Computed proton affinities (gas phase, 298.15 K, from a machine-learned potential, ±2 kJ/mol)

### ClC1CS1

ion formed: atom; proton affinity (kJ/mol)
- ClC1C[SH+]1: S; 780

### CC(=O)Nc1nc(C#N)cc(C(C)(C)C)n1

- CC(=O)Nc1nc(C#N)cc(C(C)(C)C)[nH+]1: N; 937
- CC(=O)Nc1nc(C(C)(C)C)cc(C#N)[nH+]1: N; 924
- CC(=[OH+])Nc1nc(C#N)cc(C(C)(C)C)n1: O; 914
- CC(=O)Nc1nc(C#[NH+])cc(C(C)(C)C)n1: N; 787

### COC(Cc1cccs1)(OC)S(C)(=O)=O

- COC(Cc1cccs1)([OH+]C)S(C)(=O)=O: O; 828

### C=C(C)C(=O)C(=O)P(C)C

- C=C(C)C(=O)C(=O)[PH+](C)C: P; 921
- C=C(C)C(=O)C(=[OH+])P(C)C: O; 852
- C=C(C)C(=[OH+])C(=O)P(C)C: O; 840

### COCNc1ccccc1

- COC[NH2+]c1ccccc1: N; 909